## Geometry, computed (isolated molecules, Å, at the energy minimum)

26
C8H13ClN2O2
H -1.1909 -1.5156 -2.0146
C -0.5580 -0.2918 -0.4796
H 2.7428 -0.3871 2.8891
C -1.1622 1.0537 -0.0463
C -1.7613 1.6303 -1.3426
C 0.7670 -0.0168 -1.1008
C 0.5244 -0.9530 1.7187
H -1.9444 0.8378 0.6802
H -1.0299 0.5811 -3.1004
H 3.7368 -0.8346 1.4661
H 2.7740 0.9514 0.4283
N -1.5233 -0.7212 -1.4830
C -0.4702 -1.3267 0.6431
C -1.7940 0.4474 -2.3290
O 2.6619 0.9312 1.3854
H 0.4269 0.0853 2.0316
H -2.7579 0.3292 -2.8175
H -2.7561 2.0281 -1.1612
H -0.4274 1.7092 0.4154
O 1.7967 -1.2232 1.2556
N 1.7570 0.2624 -1.6322
Cl 0.1853 -1.9138 3.2185
H -1.4689 -1.4101 1.0654
H -1.1479 2.4371 -1.7356
C 2.8030 -0.3897 1.8013
H -0.1836 -2.3007 0.2441

Structure: N#C[C@@]1(C[C@@H](Cl)OCO)CCCN1